Calculated bond lengths and angles (isolated molecules, atoms numbered as in the SMILES, hydrogens last):

O=S(=O)(Nc1cnccn1)[C@@H]1CC[C@H]2CCCC[C@@H]2C1:

bond: length (Å)
O1=S2: 1.426
S2=O3: 1.426
S2-N4: 1.654
N4-C5: 1.402
C5:C6: 1.403
C6:N7: 1.328
N7:C8: 1.337
C8:C9: 1.385
C9:N10: 1.336
S2-C11: 1.782
C11-C12: 1.528
C12-C13: 1.525
C13-C14: 1.524
C14-C15: 1.525
C15-C16: 1.525
C16-C17: 1.525
C17-C18: 1.525
C18-C19: 1.525
C19-C20: 1.527
N10:C5: 1.328
C20-C11: 1.524
C19-C14: 1.530

angle: value (degrees)
O1-S2-O3: 121.4
O1-S2-N4: 104.5
O1-S2-C11: 109.3
O3-S2-N4: 107.7
O3-S2-C11: 107.7
N4-S2-C11: 105.0
S2-N4-C5: 124.2
N4-C5-C6: 122.9
N4-C5-N10: 114.9
C6-C5-N10: 122.2
C5-C6-N7: 120.9
C6-N7-C8: 117.0
N7-C8-C9: 121.6
C8-C9-N10: 122.0

C=CCCOC(=O)/C=C/c1ccc(F)cc1:

bond: length (Å)
C1=C2: 1.332
C2-C3: 1.496
C3-C4: 1.520
C4-O5: 1.437
O5-C6: 1.346
C6=O7: 1.208
C6-C8: 1.475
C8=C9: 1.339
C9-C10: 1.461
C10:C11: 1.397
C11:C12: 1.389
C12:C13: 1.381
C13-F14: 1.341
C13:C15: 1.386
C15:C16: 1.385
C16:C10: 1.400

angle: value (degrees)
C1-C2-C3: 124.3
C2-C3-C4: 110.6
C3-C4-O5: 111.2
C4-O5-C6: 115.4
O5-C6-O7: 123.8
O5-C6-C8: 110.6
O7-C6-C8: 125.6
C6-C8-C9: 119.5
C8-C9-C10: 127.0
C9-C10-C11: 118.6
C9-C10-C16: 123.0
C11-C10-C16: 118.4
C10-C11-C12: 121.4
C11-C12-C13: 118.2

C=C(C)CC(=N)OCc1cccs1:

bond: length (Å)
C1=C2: 1.334
C2-C3: 1.500
C2-C4: 1.501
C4-C5: 1.512
C5=N6: 1.268
C5-O7: 1.348
O7-C8: 1.438
C8-C9: 1.491
C9:C10: 1.368
C10:C11: 1.420
C11:C12: 1.367
C12:S13: 1.709
S13:C9: 1.720

angle: value (degrees)
C1-C2-C3: 122.7
C1-C2-C4: 121.4
C3-C2-C4: 115.9
C2-C4-C5: 112.5
C4-C5-N6: 127.8
C4-C5-O7: 110.2
N6-C5-O7: 122.0
C5-O7-C8: 116.2
O7-C8-C9: 111.8
C8-C9-C10: 128.0
C8-C9-S13: 121.1
C10-C9-S13: 110.9
C9-C10-C11: 112.8
C10-C11-C12: 112.4

CC(=O)N/C=C\c1cccc(CC#N)c1:

bond: length (Å)
C1-C2: 1.506
C2=O3: 1.213
C2-N4: 1.380
N4-C5: 1.386
C5=C6: 1.344
C6-C7: 1.466
C7:C8: 1.400
C8:C9: 1.387
C9:C10: 1.392
C10:C11: 1.390
C11-C12: 1.515
C12-C13: 1.464
C13#N14: 1.156
C11:C15: 1.391
C15:C7: 1.397

angle: value (degrees)
C1-C2-O3: 123.7
C1-C2-N4: 114.2
O3-C2-N4: 122.1
C2-N4-C5: 122.3
N4-C5-C6: 126.1
C5-C6-C7: 126.5
C6-C7-C8: 120.2
C6-C7-C15: 121.8
C8-C7-C15: 117.9
C7-C8-C9: 120.7
C8-C9-C10: 120.5
C9-C10-C11: 119.5
C10-C11-C12: 120.4
C10-C11-C15: 119.7